# Effects of one substituent, calculated (isolated molecules, 298.15 K, ±3 kJ/mol)

## Bond dissociation enthalpy

substituent: molecule; product; bond dissociation enthalpy (kJ/mol)
aminomethyl: NCc1cccc(C(=O)OCC(F)(F)F)c1; NCc1cccc([C]=O)c1 + [O]CC(F)(F)F; 420
vinyl: C=Cc1cccc(C(=O)OCC(F)(F)F)c1; C=Cc1cccc([C]=O)c1 + [O]CC(F)(F)F; 420
ethynyl: C#Cc1cccc(C(=O)OCC(F)(F)F)c1; C#Cc1cccc([C]=O)c1 + [O]CC(F)(F)F; 420
acetoxy: CC(=O)Oc1cccc(C(=O)OCC(F)(F)F)c1; CC(=O)Oc1cccc([C]=O)c1 + [O]CC(F)(F)F; 420
methoxycarbonyl: COC(=O)c1cccc(C(=O)OCC(F)(F)F)c1; COC(=O)c1cccc([C]=O)c1 + [O]CC(F)(F)F; 420

## Deprotonation enthalpy

substituent: molecule; product; deprotonation enthalpy (kJ/mol)
cyano: N#CNC(C(=O)O)c1ccc(C#N)cc1; N#CNC(C(=O)[O-])c1ccc(C#N)cc1; 1309
bromo: N#Cc1ccc(C(NBr)C(=O)O)cc1; N#Cc1ccc(C(NBr)C(=O)[O-])cc1; 1337
cyanomethyl: N#CCNC(C(=O)O)c1ccc(C#N)cc1; N#CCNC(C(=O)[O-])c1ccc(C#N)cc1; 1338
ethyl: CCNC(C(=O)O)c1ccc(C#N)cc1; CCNC(C(=O)[O-])c1ccc(C#N)cc1; 1367
H: N#Cc1ccc(C(N)C(=O)O)cc1; N#Cc1ccc(C(N)C(=O)[O-])cc1; 1369